# Tautomeric equilibria, calculated (isolated molecules, 298.15 K, from a machine-learned potential, ±1.7 kJ/mol)

| tautomer A | tautomer B | ΔH (A to B) (kJ/mol) | ΔG (A to B) (kJ/mol) |
| --- | --- | --- | --- |
| CC(=N)COC(F)(F)F | C=C(N)COC(F)(F)F | 12.9 | 14.6 |
| CC(=N)COC(F)(F)F | CC(N)=COC(F)(F)F | 4.1 | 4.8 |
| O=C(CO)NCC1CC1 | O=CC(O)NCC1CC1 | 83.0 | 83.1 |
| O=C(CO)NCC1CC1 | OCC(O)=NCC1CC1 | 62.8 | 63.6 |
| O=C(CO)NCC1CC1 | OC=C(O)NCC1CC1 | 111.6 | 113.0 |
| CC(=O)C1COC(=O)C1 | CC(O)=C1COC(=O)C1 | 39.1 | 39.0 |
| CC(=O)C1COC(=O)C1 | CC(O)=C1C=C(O)OC1 | 120.6 | 118.0 |
| CC(=O)C1COC(=O)C1 | C=C(O)C1COC(=O)C1 | 41.9 | 44.9 |
| CC(=O)C1COC(=O)C1 | C=C(O)C1C=C(O)OC1 | 139.2 | 140.9 |
| CC(=O)CNCN | CC(O)=CNCN | 27.7 | 30.4 |
| CC(=O)CNCN | C=C(O)CNCN | 46.7 | 48.1 |
| NC1=CC1CCl | NC1=C(CCl)C1 | 9.4 | 7.8 |
| NC1=CC1CCl | N=C1CC1CCl | -43.9 | -42.0 |
| CC(=O)CC1CN=NN1 | C=C(O)CC1CNN=N1 | 47.8 | 51.9 |
| CC(=O)CC1CN=NN1 | CC(O)=CC1CN=NN1 | 38.6 | 42.1 |
| CC(=O)CC1CN=NN1 | CC(=O)CC1CNN=N1 | 2.8 | 1.9 |
| CC(=O)CC1CN=NN1 | C=C(O)CC1CN=NN1 | 47.6 | 50.3 |
| CC(C)CNCC=O | CC(C)CNC=CO | 36.2 | 34.7 |
| C=CCNC(=O)C(N)S | C=CCN=C(O)C(N)S | 56.9 | 58.7 |
| C=CCNC(=O)C(N)S | C=CCNC(O)C(=N)S | 71.7 | 73.7 |
| C=CCNC(=O)C(N)S | C=CCNC(O)=C(N)S | 74.5 | 77.0 |
| C=CCNC(=O)C(N)S | C=CCNC(O)C(N)=S | 31.6 | 36.3 |
| O=CC(=O)C1CCC1 | O=CC(O)=C1CCC1 | 5.3 | 7.2 |
| CSC1=NOCC1 | CSC1=CCON1 | 77.0 | 74.6 |
| Oc1nc(C2CC2)cs1 | O=c1[nH]c(C2CC2)cs1 | -35.8 | -36.5 |
| CSc1cc(N)[nH]n1 | CSc1cc(=N)[nH][nH]1 | 80.4 | 82.5 |
| CSc1cc(N)[nH]n1 | CSc1cc(N)n[nH]1 | -6.8 | -6.5 |
| CSc1cc(N)[nH]n1 | CSC1=NNC(=N)C1 | 41.6 | 43.8 |
| CSc1cc(N)[nH]n1 | CSC1=NN=C(N)C1 | 36.9 | 38.8 |